Calculated bond lengths and angles (gas phase, atoms numbered as in the SMILES, hydrogens last)

Cc1ccc(-c2ncccc2O)cc1

| bond | length (Å) |
| --- | --- |
| C1-C2 | 1.502 |
| C2:C3 | 1.392 |
| C3:C4 | 1.392 |
| C4:C5 | 1.396 |
| C5-C6 | 1.481 |
| C6:N7 | 1.339 |
| N7:C8 | 1.331 |
| C8:C9 | 1.390 |
| C9:C10 | 1.385 |
| C10:C11 | 1.388 |
| C11-O12 | 1.360 |
| C5:C13 | 1.397 |
| C13:C14 | 1.386 |
| C14:C2 | 1.397 |
| C11:C6 | 1.403 |

| angle | value (degrees) |
| --- | --- |
| C1-C2-C3 | 121.1 |
| C1-C2-C14 | 120.8 |
| C3-C2-C14 | 118.1 |
| C2-C3-C4 | 121.0 |
| C3-C4-C5 | 120.6 |
| C4-C5-C6 | 121.8 |
| C4-C5-C13 | 118.5 |
| C6-C5-C13 | 119.6 |
| C5-C6-N7 | 116.9 |
| C5-C6-C11 | 121.5 |
| N7-C6-C11 | 121.6 |
| C6-N7-C8 | 118.8 |
| N7-C8-C9 | 123.1 |
| C8-C9-C10 | 118.7 |

C=COB(O)c1nn(C(=O)NC(=O)O)nc1OC

| bond | length (Å) |
| --- | --- |
| C1=C2 | 1.326 |
| C2-O3 | 1.375 |
| O3-B4 | 1.354 |
| B4-O5 | 1.357 |
| B4-C6 | 1.562 |
| C6:N7 | 1.326 |
| N7:N8 | 1.336 |
| N8-C9 | 1.411 |
| C9=O10 | 1.210 |
| C9-N11 | 1.358 |
| N11-C12 | 1.415 |
| C12=O13 | 1.195 |
| C12-O14 | 1.322 |
| N8:N15 | 1.347 |
| N15:C16 | 1.314 |
| C16-O17 | 1.333 |
| O17-C18 | 1.435 |
| C16:C6 | 1.425 |

| angle | value (degrees) |
| --- | --- |
| C1-C2-O3 | 120.5 |
| C2-O3-B4 | 121.4 |
| O3-B4-O5 | 121.6 |
| O3-B4-C6 | 118.4 |
| O5-B4-C6 | 120.0 |
| B4-C6-N7 | 126.2 |
| B4-C6-C16 | 127.6 |
| N7-C6-C16 | 106.2 |
| C6-N7-N8 | 104.8 |
| N7-N8-C9 | 122.3 |
| N7-N8-N15 | 115.9 |
| C9-N8-N15 | 121.9 |
| N8-C9-O10 | 121.3 |
| N8-C9-N11 | 112.5 |

NC[C@@H]1O[C@H]1S

| bond | length (Å) |
| --- | --- |
| N1-C2 | 1.455 |
| C2-C3 | 1.503 |
| C3-O4 | 1.433 |
| O4-C5 | 1.431 |
| C5-S6 | 1.776 |
| C5-C3 | 1.459 |

| angle | value (degrees) |
| --- | --- |
| N1-C2-C3 | 110.6 |
| C2-C3-O4 | 116.0 |
| C2-C3-C5 | 122.3 |
| O4-C3-C5 | 59.3 |
| C3-O4-C5 | 61.3 |
| O4-C5-S6 | 118.2 |
| O4-C5-C3 | 59.4 |
| S6-C5-C3 | 118.3 |

COc1ccnc(CC[C@@H]2CCC[C@@H](CSc3ccccn3)C2)n1

| bond | length (Å) |
| --- | --- |
| C1-O2 | 1.432 |
| O2-C3 | 1.337 |
| C3:C4 | 1.399 |
| C4:C5 | 1.375 |
| C5:N6 | 1.344 |
| N6:C7 | 1.328 |
| C7-C8 | 1.498 |
| C8-C9 | 1.538 |
| C9-C10 | 1.534 |
| C10-C11 | 1.529 |
| C11-C12 | 1.523 |
| C12-C13 | 1.526 |
| C13-C14 | 1.530 |
| C14-C15 | 1.532 |
| C15-S16 | 1.808 |
| S16-C17 | 1.763 |
| C17:C18 | 1.403 |
| C18:C19 | 1.381 |
| C19:C20 | 1.394 |
| C20:C21 | 1.383 |
| C21:N22 | 1.341 |
| C14-C23 | 1.534 |
| C7:N24 | 1.347 |
| N24:C3 | 1.320 |
| C23-C10 | 1.528 |
| N22:C17 | 1.329 |

| angle | value (degrees) |
| --- | --- |
| C1-O2-C3 | 116.3 |
| O2-C3-C4 | 117.7 |
| O2-C3-N24 | 119.8 |
| C4-C3-N24 | 122.5 |
| C3-C4-C5 | 115.7 |
| C4-C5-N6 | 123.3 |
| C5-N6-C7 | 115.8 |
| N6-C7-C8 | 117.6 |
| N6-C7-N24 | 125.9 |
| C8-C7-N24 | 116.4 |
| C7-C8-C9 | 111.7 |
| C8-C9-C10 | 113.4 |
| C9-C10-C11 | 111.9 |
| C9-C10-C23 | 112.3 |

CC(C)CN(C)/C=C\Cc1ccccc1

| bond | length (Å) |
| --- | --- |
| C1-C2 | 1.524 |
| C2-C3 | 1.522 |
| C2-C4 | 1.532 |
| C4-N5 | 1.456 |
| N5-C6 | 1.448 |
| N5-C7 | 1.390 |
| C7=C8 | 1.344 |
| C8-C9 | 1.500 |
| C9-C10 | 1.517 |
| C10:C11 | 1.396 |
| C11:C12 | 1.390 |
| C12:C13 | 1.391 |
| C13:C14 | 1.390 |
| C14:C15 | 1.392 |
| C15:C10 | 1.394 |

| angle | value (degrees) |
| --- | --- |
| C1-C2-C3 | 110.7 |
| C1-C2-C4 | 108.3 |
| C3-C2-C4 | 112.0 |
| C2-C4-N5 | 115.8 |
| C4-N5-C6 | 114.5 |
| C4-N5-C7 | 121.0 |
| C6-N5-C7 | 115.4 |
| N5-C7-C8 | 128.9 |
| C7-C8-C9 | 127.0 |
| C8-C9-C10 | 116.1 |
| C9-C10-C11 | 119.9 |
| C9-C10-C15 | 121.7 |
| C11-C10-C15 | 118.4 |
| C10-C11-C12 | 121.0 |

COc1ccc(CC(=O)OO)cc1

| bond | length (Å) |
| --- | --- |
| C1-O2 | 1.415 |
| O2-C3 | 1.358 |
| C3:C4 | 1.397 |
| C4:C5 | 1.382 |
| C5:C6 | 1.398 |
| C6-C7 | 1.509 |
| C7-C8 | 1.503 |
| C8=O9 | 1.206 |
| C8-O10 | 1.346 |
| O10-O11 | 1.438 |
| C6:C12 | 1.387 |
| C12:C13 | 1.395 |
| C13:C3 | 1.391 |

| angle | value (degrees) |
| --- | --- |
| C1-O2-C3 | 116.9 |
| O2-C3-C4 | 115.7 |
| O2-C3-C13 | 124.5 |
| C4-C3-C13 | 119.8 |
| C3-C4-C5 | 120.1 |
| C4-C5-C6 | 120.8 |
| C5-C6-C7 | 120.6 |
| C5-C6-C12 | 118.6 |
| C7-C6-C12 | 120.8 |
| C6-C7-C8 | 110.3 |
| C7-C8-O9 | 126.9 |
| C7-C8-O10 | 110.9 |
| O9-C8-O10 | 122.3 |
| C8-O10-O11 | 110.4 |